Reaction enthalpies from bond strengths, computed (gas phase, 298.15 K, bond dissociation enthalpies in kJ/mol, machine-learned potential, ±2 kJ/mol)

O=C1CC(c2ccccc2)CO1 + F -> O=C1CC(F)CO1 + c1ccccc1: ΔH 53.1 kJ/mol
  broken: C-C in O=C1CC(c2ccccc2)CO1 422.7, F-H in F 570.3
  formed: C-F in O=C1CC(F)CO1 468.9, C-H in c1ccccc1 471.0

NC(=O)COCCO + OO -> NC(=O)C(O)OCCO + O: ΔH -298.8 kJ/mol
  broken: C-H in NC(=O)COCCO 375.2, O-O in OO 209.5
  formed: C-O in NC(=O)C(O)OCCO 387.1, H-O in O 496.4